## Conformers, computed (gas phase, atoms numbered as in the SMILES, hydrogens last, machine-learned potential, ±0.4 kJ/mol)

### CC(C)(C)/C(CCc1ccccc1)=N/O

conformer: shape, energy above the lowest (kJ/mol)
- 1: C1-C2-C5-C6 -54°; C2-C5-C6-C7 119°; C5-C6-C7-C8 -54°; C6-C7-C8-C9 90°; C5-N14-O15-H34 -177°, 0.0
- 2: C1-C2-C5-C6 173°; C2-C5-C6-C7 -104°; C5-C6-C7-C8 -176°; C6-C7-C8-C9 -99°; C5-N14-O15-H34 178°, 0.5
- 3: C1-C2-C5-C6 -67°; C2-C5-C6-C7 -105°; C5-C6-C7-C8 179°; C6-C7-C8-C9 -95°; C5-N14-O15-H34 178°, 0.5
- 4: C1-C2-C5-C6 173°; C2-C5-C6-C7 -105°; C5-C6-C7-C8 -179°; C6-C7-C8-C9 176°; C5-N14-O15-H34 178°, 6.5

### CC(C)(C)/C(CN)=N/O

- 1: C1-C2-C5-C6 54°; C2-C5-C6-N7 -109°; C5-C6-N7-H21 -58°; C5-N8-O9-H23 177°, 0.0
- 2: C1-C2-C5-C6 -63°; C2-C5-C6-N7 -107°; C5-C6-N7-H21 -66°; C5-N8-O9-H23 178°, 1.8
- 3: C1-C2-C5-C6 28°; C2-C5-C6-N7 78°; C5-C6-N7-H21 -179°; C5-N8-O9-H23 -178°, 11.1
- 4: C1-C2-C5-C6 169°; C2-C5-C6-N7 -97°; C5-C6-N7-H21 76°; C5-N8-O9-H23 -180°, 14.3

### CC(C)(C)/C(CN)=N\O

- 1: C1-C2-C5-C6 -127°; C2-C5-C6-N7 -74°; C5-C6-N7-H21 175°; C5-N8-O9-H23 -180°, 0.0
- 2: C1-C2-C5-C6 -119°; C2-C5-C6-N7 -180°; C5-C6-N7-H21 -56°; C5-N8-O9-H23 -180°, 0.7
- 3: C1-C2-C5-C6 4°; C2-C5-C6-N7 -169°; C5-C6-N7-H21 -157°; C5-N8-O9-H23 178°, 5.9